Distorted molecules, computed forces (kcal/mol/Å, ±0.2) and positions (Å). Atoms in the order of the SMILES, hydrogens last

# C=C[C@@H](OC(=O)CS)B(O)O

Energy above the relaxed shape: 9.5 kcal/mol

atom Fx Fy Fz x y z
C1 0.0 -0.4 -0.1 -1.159 -1.234 2.858
C2 0.0 1.2 -0.8 -0.264 -0.940 1.917
C3 -9.2 -14.0 -7.0 -0.618 -0.318 0.606
O4 -2.0 -6.1 -4.3 0.341 0.759 0.398
C5 -1.0 -2.3 -0.2 0.099 1.529 -0.668
O6 0.1 0.7 0.2 -0.892 1.455 -1.351
C7 0.1 0.7 0.6 1.267 2.426 -0.964
S8 0.3 0.2 -0.1 2.449 1.499 -1.987
B9 146.2 118.3 17.1 -0.603 -1.442 -0.599
O10 -90.9 -82.7 -19.5 -1.558 -2.234 -0.730
O11 -32.2 -14.5 8.2 0.562 -1.477 -1.402
H12 -0.1 -0.5 0.3 -0.868 -1.735 3.768
H13 0.1 0.4 0.2 -2.206 -0.992 2.731
H14 -0.3 0.0 -0.1 0.781 -1.193 2.058
H15 -0.3 2.6 2.2 -1.621 0.105 0.646
H16 0.0 -0.2 -0.1 0.936 3.320 -1.482
H17 -0.2 -0.1 -0.3 1.800 2.688 -0.054
H18 0.0 -0.1 0.1 1.643 1.384 -3.049
H19 -4.4 -4.0 -1.2 -1.410 -2.859 -1.443
H20 -6.4 0.8 4.9 1.241 -0.809 -1.264

Bond to hydrogen, length, relaxed length, force on H away from its neighbour:
C1–H12 1.079 1.079 0.5
C1–H13 1.082 1.082 0.0
C2–H14 1.084 1.084 -0.3
C3–H15 1.089 1.089 1.4
C7–H16 1.085 1.085 -0.1
C7–H17 1.087 1.087 -0.4
S8–H18 1.338 1.338 -0.1
O10–H19 0.960 0.960 2.8
O11–H20 0.962 0.962 -3.3

# CC(C)(C)CBBr

Energy above the relaxed shape: 23.1 kcal/mol

atom Fx Fy Fz x y z
C1 -8.7 26.9 -24.1 1.498 -0.462 0.266
C2 -4.0 -213.5 173.6 0.101 -0.084 -0.414
C3 3.0 111.8 -91.9 0.126 0.953 -1.266
C4 3.6 33.8 -15.6 -0.357 -1.477 -1.045
C5 6.0 24.4 -24.6 -0.889 0.056 0.846
B6 -2.6 -0.6 0.6 -0.619 1.292 1.751
Br7 0.1 0.4 1.3 -1.840 1.689 3.169
H8 -11.3 1.8 -4.5 1.497 -1.297 0.969
H9 4.0 -0.5 1.2 1.871 0.420 0.787
H10 4.0 -0.3 1.0 2.198 -0.698 -0.537
H11 0.2 4.5 -3.3 0.468 1.864 -0.774
H12 0.3 4.3 -3.7 0.801 0.749 -2.098
H13 -0.6 4.4 -4.0 -0.867 1.141 -1.678
H14 -1.1 -3.1 -2.6 0.321 -1.706 -1.869
H15 -1.6 -3.0 -2.6 -1.358 -1.340 -1.458
H16 3.7 9.6 6.4 -0.384 -2.340 -0.379
H17 7.7 -2.0 -9.0 -0.951 -0.819 1.508
H18 -2.6 0.9 2.1 -1.906 0.156 0.445
H19 -0.1 0.2 -0.4 0.295 2.043 1.659

Bond to hydrogen, length, relaxed length, force on H away from its neighbour:
C1–H8 1.092 1.092 -4.3
C1–H9 1.090 1.090 1.5
C1–H10 1.091 1.091 1.9
C3–H11 1.090 1.090 2.3
C3–H12 1.091 1.091 2.2
C3–H13 1.091 1.091 2.8
C4–H14 1.091 1.091 1.9
C4–H15 1.091 1.091 2.1
C4–H16 1.090 1.090 -3.8
C5–H17 1.099 1.099 -4.3
C5–H18 1.098 1.098 1.7
B6–H19 1.187 1.187 0.1

# N#Cc1ccc(/C=N\OC(=O)CCO)cc1

Energy above the relaxed shape: 6.4 kcal/mol

atom Fx Fy Fz x y z
N1 0.9 1.6 1.2 3.221 3.918 4.331
C2 -0.8 -1.5 -1.4 2.748 3.063 3.711
C3 -0.2 0.0 0.0 2.164 2.001 2.944
C4 0.5 0.4 0.6 2.389 0.674 3.311
C5 1.0 3.0 1.4 1.816 -0.340 2.564
C6 0.2 -29.8 4.4 1.019 -0.062 1.445
C7 -39.8 128.5 -80.5 0.487 -1.313 0.798
N8 16.2 -19.0 27.9 -0.223 -1.394 -0.306
O9 9.0 -1.5 14.6 -0.496 -0.172 -0.939
C10 -1.9 -2.0 -2.4 -1.268 -0.297 -2.066
O11 1.1 -0.8 1.8 -1.516 0.720 -2.654
C12 -0.3 -0.1 -0.4 -1.750 -1.663 -2.461
C13 0.1 0.4 0.7 -2.558 -1.591 -3.747
O14 0.1 0.2 0.0 -3.735 -0.825 -3.599
C15 -2.9 -3.2 -4.0 0.801 1.276 1.088
C16 0.7 -1.0 0.8 1.369 2.296 1.835
H17 0.3 0.1 0.4 3.002 0.449 4.170
H18 0.2 0.8 0.2 1.985 -1.370 2.850
H19 15.4 -75.4 35.0 0.683 -2.192 1.230
H20 0.1 0.1 0.1 -0.893 -2.327 -2.565
H21 0.1 0.0 0.0 -2.354 -2.065 -1.648
H22 0.1 0.1 -0.3 -1.935 -1.199 -4.553
H23 -0.1 -0.3 -0.1 -2.875 -2.595 -4.021
H24 -0.2 -0.2 -0.2 -3.451 0.085 -3.474
H25 0.1 0.3 0.2 0.192 1.521 0.235
H26 0.0 -0.6 -0.1 1.199 3.327 1.561

Bond to hydrogen, length, relaxed length, force on H away from its neighbour:
C4–H17 1.079 1.079 0.5
C5–H18 1.082 1.082 -0.7
C7–H19 0.999 1.085 84.5
C12–H20 1.089 1.089 0.0
C12–H21 1.090 1.090 -0.1
C13–H22 1.092 1.092 0.3
C13–H23 1.088 1.088 0.3
O14–H24 0.961 0.961 -0.3
C15–H25 1.076 1.076 -0.1
C16–H26 1.080 1.080 -0.5

# CC[C@@H](Br)C#N

Energy above the relaxed shape: 2.7 kcal/mol

atom Fx Fy Fz x y z
C1 -14.0 -5.2 -20.0 -0.897 0.666 0.968
C2 21.0 -3.2 7.8 0.070 -0.457 0.647
C3 3.8 26.7 -13.7 0.891 -0.164 -0.605
Br4 0.3 2.7 2.1 2.208 -1.562 -0.931
C5 -42.0 -8.0 -44.5 0.061 -0.053 -1.809
N6 39.1 1.6 47.8 -0.671 -0.027 -2.737
H7 0.7 0.6 6.5 -1.476 0.430 1.850
H8 -1.2 -0.2 0.8 -0.377 1.613 1.104
H9 7.6 4.2 8.0 -1.624 0.761 0.141
H10 -10.2 -4.2 -6.4 0.816 -0.548 1.459
H11 0.9 8.1 4.4 -0.418 -1.431 0.500
H12 -5.8 -23.2 7.2 1.438 0.814 -0.554

Bond to hydrogen, length, relaxed length, force on H away from its neighbour:
C1–H7 1.081 1.087 4.8
C1–H8 1.089 1.089 -0.6
C1–H9 1.105 1.088 -10.6
C2–H10 1.106 1.089 -11.2
C2–H11 1.099 1.091 -8.2
C3–H12 1.122 1.087 -22.7

# C/C(O)=C/[SiH3]

Energy above the relaxed shape: 45.5 kcal/mol

atom Fx Fy Fz x y z
C1 -62.3 170.4 -112.3 -2.048 -0.439 0.118
C2 46.8 -31.8 23.4 -0.648 -0.283 0.129
O3 44.7 -16.5 13.7 -0.349 -1.398 0.847
C4 -12.5 2.0 -2.0 0.258 0.589 -0.348
Si5 0.9 -1.1 0.5 2.083 0.481 -0.140
H6 -19.6 -4.6 52.9 -2.615 -0.129 0.917
H7 13.6 -64.0 41.2 -2.379 0.712 -0.629
H8 -13.5 -50.2 -20.3 -2.499 -1.058 -0.569
H9 4.0 -4.9 3.4 0.605 -1.457 0.958
H10 -0.6 0.3 -0.3 -0.154 1.424 -0.900
H11 -0.1 0.2 -0.1 2.416 -0.732 0.650
H12 -0.6 0.1 -0.1 2.626 1.648 0.580
H13 -0.7 0.1 0.1 2.780 0.376 -1.437

Bond to hydrogen, length, relaxed length, force on H away from its neighbour:
C1–H6 1.028 1.089 50.6
C1–H7 1.412 1.085 -77.2
C1–H8 1.029 1.090 49.7
O3–H9 0.962 0.962 4.7
C4–H10 1.082 1.082 0.6
Si5–H11 1.485 1.485 -0.2
Si5–H12 1.475 1.475 -0.2
Si5–H13 1.476 1.476 -0.4

# O/C=N\CCCl

Energy above the relaxed shape: 4.5 kcal/mol

atom Fx Fy Fz x y z
O1 29.8 -7.4 -18.3 1.859 -0.067 -1.121
C2 -50.0 -8.0 51.8 1.128 1.019 -0.979
N3 12.0 -11.8 -23.8 0.181 1.252 -0.135
C4 -21.4 35.0 39.2 -0.170 0.215 0.815
C5 19.2 14.2 -39.5 -1.351 -0.651 0.455
Cl6 -7.1 2.3 7.3 -0.826 -1.807 -0.857
H7 -11.0 -5.3 7.4 1.509 -0.837 -0.682
H8 14.8 24.6 -24.9 1.370 1.785 -1.641
H9 7.5 -14.6 -19.6 -0.501 0.783 1.741
H10 16.7 -12.5 1.9 0.645 -0.393 1.147
H11 -7.9 -12.8 16.5 -1.684 -1.233 1.272
H12 -2.7 -3.8 2.1 -2.134 -0.038 0.017

Bond to hydrogen, length, relaxed length, force on H away from its neighbour:
O1–H7 0.953 0.963 11.7
C2–H8 1.041 1.084 37.4
C4–H9 1.136 1.092 -25.5
C4–H10 1.070 1.096 20.4
C5–H11 1.057 1.086 22.3
C5–H12 1.087 1.084 -1.0

# CC(=O)[C@@H]1C[C@@H]1/C=C/C(=O)O

Energy above the relaxed shape: 28.1 kcal/mol

atom Fx Fy Fz x y z
C1 -0.8 -0.5 1.1 -2.987 0.991 0.134
C2 -2.0 16.9 3.6 -2.016 -0.158 0.179
O3 -1.1 0.1 -1.6 -1.824 -0.802 1.189
C4 -34.3 49.0 30.6 -1.291 -0.450 -1.090
C5 1.2 -100.1 -208.0 -0.572 -1.660 -1.029
C6 37.1 45.1 31.6 0.244 -0.508 -1.072
C7 3.1 16.0 1.6 0.996 -0.260 0.162
C8 1.4 -0.3 0.7 2.169 0.380 0.176
C9 0.7 -1.2 -0.4 2.894 0.578 1.443
O10 -0.3 0.0 0.3 2.539 0.211 2.534
O11 0.5 0.5 0.4 4.054 1.244 1.245
H12 -0.7 0.0 -0.2 -3.753 0.800 -0.616
H13 -0.5 0.3 0.0 -3.445 1.129 1.108
H14 0.2 -0.4 0.2 -2.463 1.900 -0.166
H15 -0.3 -9.1 -1.7 -1.709 -0.005 -1.982
H16 -3.3 -40.5 67.8 -0.631 -2.398 -0.355
H17 0.3 33.1 76.6 -0.579 -2.243 -2.185
H18 -0.3 -8.9 -1.9 0.701 -0.123 -1.972
H19 -0.2 -0.2 -0.5 0.585 -0.624 1.096
H20 -0.2 0.2 0.3 2.629 0.764 -0.724
H21 -0.4 0.0 -0.5 4.462 1.328 2.116

Bond to hydrogen, length, relaxed length, force on H away from its neighbour:
C1–H12 1.089 1.089 0.6
C1–H13 1.085 1.085 0.2
C1–H14 1.091 1.091 -0.3
C4–H15 1.081 1.081 -2.2
C5–H16 1.001 1.080 75.7
C5–H17 1.295 1.079 -83.3
C6–H18 1.080 1.080 -1.7
C7–H19 1.083 1.083 -0.3
C8–H20 1.081 1.081 -0.3
O11–H21 0.965 0.965 -0.6

# C[S@@](=O)[C@H](CC=O)C(=O)O

Energy above the relaxed shape: 11.0 kcal/mol

atom Fx Fy Fz x y z
C1 0.5 -0.2 -0.4 -1.688 -1.248 0.803
S2 0.5 1.4 0.5 -1.263 0.462 1.136
O3 -1.3 0.4 -0.6 -0.789 0.509 2.555
C4 -8.3 8.1 4.2 0.249 0.568 0.133
C5 0.0 0.1 0.9 -0.046 0.524 -1.352
C6 0.2 1.0 0.2 1.037 1.217 -2.148
O7 -0.3 -1.0 -0.3 1.812 2.007 -1.671
C8 -113.5 123.1 151.3 1.284 -0.482 0.531
O9 124.4 -135.3 -175.7 1.824 -1.074 -0.231
O10 -4.0 4.3 20.3 1.494 -0.630 1.834
H11 -0.2 -0.1 0.0 -1.926 -1.358 -0.253
H12 -0.1 0.1 0.3 -0.863 -1.897 1.091
H13 0.0 -0.2 0.1 -2.566 -1.464 1.405
H14 -0.6 0.2 -0.1 0.646 1.551 0.402
H15 0.7 -0.5 0.0 -0.987 1.037 -1.583
H16 -0.2 -0.2 -0.4 -0.131 -0.502 -1.707
H17 0.0 0.0 -0.3 1.062 0.977 -3.223
H18 2.3 -1.4 0.1 0.803 -0.146 2.344

Bond to hydrogen, length, relaxed length, force on H away from its neighbour:
C1–H11 1.088 1.088 0.1
C1–H12 1.088 1.088 -0.1
C1–H13 1.086 1.086 0.1
C4–H14 1.094 1.094 -0.1
C5–H15 1.096 1.096 -0.8
C5–H16 1.089 1.089 0.3
C6–H17 1.102 1.102 0.3
O10–H18 0.986 0.986 -2.2